Heats of reaction, calculated (isolated molecules, 298.15 K, ±4 kJ/mol):

reaction: type; heat of reaction (kJ/mol); ΔG (kJ/mol); log10 K
- Cc1ccc(CSCC(C)C)c([N+](=O)[O-])c1 + water (O) → Cc1ccc(CSCC(C)C)cc1 + nitric acid (O[N+](=O)[O-]): reverse of the nitration of the aromatic ring with nitric acid; 119; 111; -19.4
- Cc1ccc(CSCC(C)C)cc1[N+](=O)[O-] + water (O) → Cc1ccc(CSCC(C)C)cc1 + nitric acid (O[N+](=O)[O-]): reverse of the nitration of the aromatic ring with nitric acid; 120; 109; -19.2
- Cc1ccc(CSCC(C)CCl)cc1 + hydrogen chloride (Cl) → Cc1ccc(CSCC(C)C)cc1 + chlorine (ClCl): reverse of the chlorination of a saturated carbon; 123; 118; -20.7
- Cc1ccc(CSCC(C)C)c(Cl)c1 + hydrogen chloride (Cl) → Cc1ccc(CSCC(C)C)cc1 + chlorine (ClCl): reverse of the chlorination of the aromatic ring; 124; 121; -21.1